## Geometry (computed, gas phase, Å, at the energy minimum)

### CO/C(=N\O)[C@H]1CC[C@H]2NCN[C@]21C(F)F, C9H15F2N3O2

Rotational constants (GHz): 0.761, 0.443, 0.384

31
CO/C(=N\O)[C@H]1CC[C@H]2NCN[C@]21C(F)F
F -1.234 -2.537 0.860
H -2.322 1.777 -1.404
C -2.566 0.967 -2.088
H 2.199 0.348 -0.564
C -0.138 -0.453 0.699
H 0.558 2.271 2.338
C 1.855 -0.681 -0.656
C -0.313 0.208 -1.737
O -1.609 -0.095 -1.955
N 1.481 0.371 2.215
H 1.948 -2.510 0.487
H 3.119 -1.300 1.033
C 2.113 -1.442 0.641
H -3.518 0.525 -1.813
C 0.289 1.221 2.245
H 0.743 -1.634 2.340
F -1.756 -1.010 2.327
H -2.598 1.338 -3.106
C -1.417 -1.196 1.022
C 0.331 -0.717 -0.754
H 2.333 -1.118 -1.530
H 0.359 2.498 -3.520
H 1.855 0.213 3.142
N 0.391 1.138 -2.258
H -0.405 0.953 3.046
H 0.152 1.501 0.258
O -0.319 1.894 -3.211
H 0.018 -1.728 -1.024
N -0.352 0.974 0.963
C 1.057 -0.894 1.601
H -2.255 -0.883 0.403

### CC(=O)N[C@H](Cl)c1ccncc1, C8H9ClN2O

Rotational constants (GHz): 1.404, 0.479, 0.417

21
CC(=O)N[C@H](Cl)c1ccncc1
C 2.299 2.777 -0.291
N 0.959 0.819 0.218
N -2.467 -2.420 -1.293
H -2.379 0.382 0.573
H 0.722 -2.479 -0.206
H 1.979 2.657 -1.325
C -2.010 -0.522 0.107
C 0.241 -0.055 1.076
O 1.032 2.503 1.729
C -1.201 -2.801 -1.112
H -0.905 -3.717 -1.607
H -3.881 -1.002 -0.831
Cl 1.366 -1.062 2.083
H 1.360 0.434 -0.620
H 2.317 3.829 -0.028
H 3.306 2.372 -0.193
C -0.694 -0.930 0.286
H -0.293 0.558 1.795
C -2.851 -1.296 -0.683
C 1.383 2.054 0.659
C -0.282 -2.102 -0.337

### C#Cc1cccc(C(=O)OCCN)c1, C11H11NO2

Rotational constants (GHz): 1.154, 0.382, 0.307

25
C#Cc1cccc(C(=O)OCCN)c1
C -0.024 0.054 4.822
C 1.071 2.344 2.335
H -0.662 -0.414 1.382
H -2.272 -2.063 -1.758
C 0.085 1.099 0.054
H -0.182 -0.383 5.776
C -0.421 0.474 -1.199
H 0.923 2.734 -1.035
H 0.473 -2.795 -1.063
H 0.816 -3.760 -2.321
H -1.927 -0.667 -2.825
C -0.402 -2.190 -2.801
H 1.814 3.851 1.007
N 0.076 -3.225 -1.889
C 0.371 1.139 2.450
H -0.826 -2.673 -3.682
H 1.450 2.820 3.227
C -0.120 0.516 1.300
C -1.504 -1.397 -2.141
O -0.319 0.978 -2.290
C 0.157 0.548 3.735
H 0.373 -1.498 -3.143
O -1.002 -0.715 -0.973
C 1.273 2.920 1.087
C 0.780 2.302 -0.055

### CN(CS)C(=O)CO, C4H9NO2S

Rotational constants (GHz): 3.020, 1.006, 0.848

17
CN(CS)C(=O)CO
H -1.151 2.086 0.053
H 1.120 2.471 -0.899
H -0.077 -0.985 -1.975
C 0.283 0.115 0.788
H 1.634 -0.055 2.535
C -0.967 1.412 -0.774
C -0.767 -1.020 -1.130
H -0.618 -1.946 -0.584
S 0.265 2.167 -1.882
O 0.627 1.144 1.358
H -1.873 1.297 -1.364
H 1.428 -1.665 0.466
N -0.584 0.122 -0.255
O 1.622 -1.014 2.405
H 0.012 -1.899 1.498
C 0.835 -1.217 1.270
H -1.787 -1.013 -1.509

### CO[C@H]1CC[C@]2(C/C=N/c3cnncn3)CC[C@@H]2CO1, C14H20N4O2

Rotational constants (GHz): 0.697, 0.151, 0.134

40
CO[C@H]1CC[C@]2(C/C=N/c3cnncn3)CC[C@@H]2CO1
C -1.169 -0.359 -2.014
H -2.946 -1.521 -2.370
H -1.136 1.091 -3.748
H -1.577 -0.163 2.269
H -3.163 -0.206 -1.217
H -0.458 -1.241 1.460
C -0.204 0.205 -0.933
H 0.941 1.370 -2.410
C -1.292 -0.558 1.293
N 3.226 1.957 1.704
C 4.086 2.613 2.497
O -2.253 -1.919 -0.506
H 5.644 0.961 -0.375
C -3.793 -3.201 1.405
H -2.118 1.589 -2.363
H -3.374 -0.767 0.751
N 3.014 0.654 -0.262
H 0.750 -1.630 -0.312
H -3.708 -3.724 0.454
H 3.669 3.127 3.353
C 2.009 0.009 0.194
O -2.631 -2.435 1.672
H -1.775 1.200 0.142
H -0.011 2.415 -1.344
H 1.527 -0.821 -1.682
N 5.399 2.713 2.355
H -3.885 -3.919 2.214
C -2.466 -0.984 -1.552
C -1.225 1.041 -2.666
C 1.045 -0.661 -0.718
C -2.459 -1.382 0.789
C -0.893 0.595 0.375
H -0.626 -1.065 -2.645
C 5.175 1.439 0.473
N 5.959 2.100 1.302
H -4.680 -2.561 1.387
H -0.221 1.262 0.923
C 3.787 1.350 0.673
C 0.016 1.446 -1.840
H 1.817 -0.021 1.270

### CO[C@H]1CC[C@]2(C/C=N\c3cnncn3)CC[C@H]2CO1, C14H20N4O2

Rotational constants (GHz): 0.714, 0.175, 0.173

40
CO[C@H]1CC[C@]2(C/C=N\c3cnncn3)CC[C@H]2CO1
H 5.570 1.859 0.812
H 2.385 0.992 2.041
C -1.700 1.050 -1.392
C 0.394 -0.617 1.407
H 0.610 -0.255 2.416
H -0.882 2.596 0.835
H -0.659 -0.769 -1.036
H -3.716 -3.568 -1.138
C -2.759 -0.763 -2.385
C -0.505 0.456 0.745
H 0.365 0.647 -1.223
C -0.567 0.287 -0.783
H 4.714 0.955 2.080
C -3.348 -2.860 -1.867
O 2.290 0.197 0.144
O 3.560 1.998 0.710
C 1.690 -0.966 0.710
H -1.917 0.148 2.396
H -2.136 -0.575 -4.460
H 1.521 -1.635 -0.133
H 1.504 3.254 1.217
H -2.632 -0.340 0.837
C -2.486 -1.239 -3.682
C 1.247 2.317 0.721
H -0.951 -2.176 0.633
N -2.648 0.595 -2.111
N -3.085 -3.358 -3.064
N -3.202 -1.590 -1.455
N -2.632 -2.509 -4.001
H 2.389 -1.456 1.397
C 2.376 1.331 0.993
H -0.929 -2.155 2.405
H -1.717 2.125 -1.225
H 4.756 0.330 0.412
C 4.710 1.232 1.021
H 1.265 2.512 -0.352
C -1.710 -0.268 1.410
C -0.835 -1.542 1.512
H -0.186 1.892 2.273
C -0.144 1.868 1.180